**Computed electron affinities of radicals (gas phase, 298.15 K, machine-learned potential, ±2 kJ/mol)**

radical               anion                  electron affinity (kJ/mol)
[O]C(=O)c1cnc(Cl)nc1  O=C([O-])c1cnc(Cl)nc1  416.2
CSc1cccc(C=CCC[O])c1  CSc1cccc(C=CCC[O-])c1  246.5